Computed positions (Å), a relaxed molecule. Atoms in the order of the SMILES, hydrogens last

atom x y z
C1 -0.350 -1.421 -2.281
N2 0.838 -0.699 -1.868
C3 1.509 -1.380 -0.770
C4 0.570 0.686 -1.582
N5 -0.349 0.946 -0.474
C6 0.082 1.202 0.786
O7 1.259 1.282 1.090
C8 -1.004 1.415 1.824
C9 -0.775 0.516 3.019
Cl10 -1.057 -1.195 2.575
H11 -0.065 -2.415 -2.622
H12 -1.082 -1.545 -1.469
H13 -0.828 -0.900 -3.110
H14 0.864 -1.501 0.110
H15 1.819 -2.369 -1.106
H16 2.387 -0.813 -0.472
H17 0.149 1.146 -2.474
H18 1.503 1.179 -1.323
H19 -1.335 0.827 -0.618
H20 -0.927 2.452 2.156
H21 -2.003 1.259 1.419
H22 0.254 0.589 3.356
H23 -1.457 0.742 3.831

SMILES: CN(C)CNC(=O)CCCl